Relaxed molecules: calculated positions (Å); atoms in no particular order

Positions:
H1 0.377 -1.271 -0.166
H2 -2.021 -3.738 2.238
H3 0.801 -0.028 -2.397
H4 -0.265 1.285 -2.848
C5 -0.846 0.255 -1.033
H6 1.219 0.064 1.729
H7 0.572 2.633 -0.928
C8 -2.098 -2.659 2.123
C9 0.205 0.794 -1.995
O10 2.506 1.810 -3.279
C11 -0.212 -0.413 0.185
C12 1.137 1.767 -1.285
H13 -1.485 1.076 -0.688
H14 -1.496 -0.454 -1.548
H15 -0.669 -1.344 3.298
C16 -2.184 -2.090 0.689
C17 2.200 2.286 -2.217
H18 2.430 0.283 -0.421
C19 1.797 1.102 -0.069
H20 2.442 1.817 0.441
C21 -1.262 -0.934 1.142
H22 0.074 -2.388 2.070
H23 -1.870 -0.100 1.508
H24 -2.916 -2.294 2.742
C25 0.738 0.556 0.882
C26 -0.820 -1.819 2.331
H27 -1.665 -2.734 -0.023
H28 -3.167 -1.843 0.294
H29 0.155 1.390 1.289
H30 3.500 3.617 -2.354
O31 2.824 3.373 -1.710

Bonds of each atom but hydrogen, with their lengths:
C5: C9 1.523, C11 1.527, H13 1.096, H14 1.091
C8: H2 1.088, C16 1.545, H24 1.089, C26 1.543
C9: H3 1.092, H4 1.091, C5 1.523, C12 1.523
O10: C17 1.203
C11: H1 1.098, C5 1.527, C21 1.513, C25 1.526
C12: H7 1.094, C9 1.523, C17 1.506, C19 1.535
C16: C8 1.545, C21 1.546, H27 1.091, H28 1.088
C17: O10 1.203, C12 1.506, O31 1.352
C19: C12 1.535, H18 1.093, H20 1.090, C25 1.524
C21: C11 1.513, C16 1.546, H23 1.095, C26 1.547
C25: H6 1.091, C11 1.526, C19 1.524, H29 1.096
C26: C8 1.543, H15 1.088, C21 1.547, H22 1.091
O31: C17 1.352, H30 0.965

Double bond: O10=C17

SMILES: O=C(O)[C@H]1CC[C@H](C2CCC2)CC1

Atoms in the order of the SMILES: O10, C17, O31, C12, C9, C5, C11, C21, C26, C8, C16, C25, C19

---

Positions:
H1 -2.526 0.574 0.927
O2 2.722 -0.765 -0.164
H3 3.175 -1.048 -0.963
O4 0.644 -1.984 0.297
C5 0.718 0.704 0.656
O6 -1.659 -0.536 -0.512
H7 -2.156 1.476 -0.529
H8 1.536 1.166 1.194
H9 -0.323 -1.991 0.245
C10 -0.513 1.205 0.789
O11 0.771 -0.505 -1.806
H12 -0.651 2.071 1.429
P13 1.163 -0.662 -0.400
C14 -1.774 0.706 0.149
H15 -1.126 -0.416 -1.313

Bonds of each atom but hydrogen, with their lengths:
O2: H3 0.961, P13 1.580
O4: H9 0.968, P13 1.582
C5: H8 1.083, C10 1.336, P13 1.783
O6: C14 1.412, H15 0.970
C10: C5 1.336, H12 1.086, C14 1.500
O11: P13 1.468
P13: O2 1.580, O4 1.582, C5 1.783, O11 1.468
C14: H1 1.090, O6 1.412, H7 1.095, C10 1.500

Double bonds: C5=C10, O11=P13

SMILES: O=P(O)(O)/C=C\CO

Atoms in the order of the SMILES: O11, P13, O2, O4, C5, C10, C14, O6